Distorted molecules, calculated positions (Å), relaxed positions (Å), forces (kJ/mol/Å, ±0.9) and work on the way back, half of force times distance (kJ/mol). Atoms in the order of the SMILES, hydrogens last

## [SiH3]COCOCOc1ccccc1

atom  x (Å)   y (Å)   z (Å)   x0 (Å)  y0 (Å)  z0 (Å)  Fx (kJ/mol/Å)  Fy (kJ/mol/Å)  Fz (kJ/mol/Å)  work (kJ/mol)
Si1   3.279   1.321   3.798   3.254   1.324   3.797   -101.9         -62.4          106.4          1.1
C2    1.574   0.981   3.052   1.544   0.973   3.099   -111.6         -88.8          207.6          6.9
O3    1.636   -0.156  2.218   1.642   -0.154  2.228   69.4           -36.1          -42.5          0.0
C4    0.439   -0.489  1.606   0.426   -0.479  1.627   -64.5          8.3            26.3           0.7
O5    0.019   0.527   0.700   0.007   0.496   0.701   28.8           -42.3          23.8           0.5
C6    0.765   0.491   -0.481  0.742   0.461   -0.492  -46.8          -72.1          -27.0          1.8
O7    0.457   -0.677  -1.234  0.438   -0.660  -1.281  -106.6         57.0           -76.4          3.3
C8    -0.778  -0.656  -1.926  -0.772  -0.670  -1.928  157.2          -189.0         -42.4          1.8
C9    -1.767  0.255   -1.716  -1.785  0.256   -1.705  -62.1          1.6            -32.8          0.4
C10   -2.957  0.178   -2.414  -2.968  0.153   -2.436  -95.1          -140.8         -162.3         4.1
C11   -3.151  -0.865  -3.365  -3.149  -0.863  -3.363  -57.5          61.5           50.3           0.1
C12   -2.141  -1.819  -3.551  -2.129  -1.790  -3.567  -21.4          116.9          23.9           1.4
C13   -0.954  -1.716  -2.867  -0.944  -1.696  -2.854  -26.6          170.5          135.5          2.5
H14   4.159   1.671   2.755   4.182   1.660   2.702   93.5           23.5           -94.8          3.5
H15   3.162   2.486   4.714   3.149   2.472   4.719   -0.6           -20.8          -3.8           0.1
H16   3.735   0.088   4.532   3.755   0.148   4.530   -7.7           49.7           -23.7          1.4
H17   0.797   0.757   3.892   0.832   0.760   3.905   116.6          40.1           -99.1          1.5
H18   1.179   1.835   2.551   1.165   1.844   2.556   -20.7          69.0           -60.7          0.3
H19   -0.361  -0.531  2.368   -0.373  -0.536  2.369   18.2           -9.7           -37.0          -0.1
H20   0.574   -1.468  1.096   0.574   -1.439  1.134   -3.8           73.1           28.5           1.6
H21   0.501   1.394   -1.023  0.508   1.382   -1.024  14.4           4.0            -13.5          0.0
H22   1.831   0.393   -0.301  1.808   0.386   -0.287  8.9            20.4           13.8           -0.1
H23   -1.664  0.996   -0.997  -1.680  1.028   -0.959  23.6           116.1          116.3          3.9
H24   -3.791  0.861   -2.258  -3.756  0.873   -2.261  43.7           1.7            13.6           0.8
H25   -4.115  -0.939  -3.921  -4.073  -0.937  -3.919  95.5           8.3            51.8           2.1
H26   -2.234  -2.568  -4.285  -2.254  -2.587  -4.286  -27.1          -82.6          -64.2          1.1
H27   -0.165  -2.394  -3.003  -0.140  -2.402  -3.003  84.3           -77.1          -17.3          1.4

Sum of the work: 41.9 kJ/mol. Energy above the relaxed shape: 42.5 kJ/mol

## C=CC[C@@H]1C=CCC[C@@H]1[S@](C)=O

atom  x (Å)   y (Å)   z (Å)   x0 (Å)  y0 (Å)  z0 (Å)  Fx (kJ/mol/Å)  Fy (kJ/mol/Å)  Fz (kJ/mol/Å)  work (kJ/mol)
C1    -0.418  -3.674  0.207   -0.427  -3.695  0.253   -3.5           100.3          63.9           0.4
C2    0.284   -2.600  0.655   0.288   -2.635  0.631   -136.3         -134.4         -59.1          2.8
C3    -0.307  -1.230  0.779   -0.271  -1.251  0.747   107.7          -54.3          -167.0         5.2
C4    0.297   -0.309  -0.319  0.322   -0.287  -0.301  180.3          -54.7          -11.2          1.6
C5    1.890   -0.147  -0.154  1.822   -0.189  -0.172  -273.0         -313.2         -144.5         17.2
C6    2.469   0.925   0.267   2.465   0.888   0.285   362.1          -28.9          75.4           0.5
C7    1.735   2.058   0.717   1.775   2.137   0.746   188.2          316.4          186.3          19.0
C8    0.299   1.886   0.914   0.278   1.923   0.933   -206.7         186.5          -104.4         4.6
C9    -0.321  1.044   -0.248  -0.275  1.123   -0.241  217.2          401.1          -141.7         20.3
S10   -2.038  1.226   -0.169  -2.092  1.182   -0.152  -265.5         -95.2          127.6          10.3
C11   -2.399  0.376   -1.664  -2.418  0.355   -1.714  -311.4         -302.7         198.5          1.2
O12   -2.520  2.612   -0.375  -2.445  2.610   -0.358  85.2           21.0           -19.4          3.0
H13   -1.498  -3.574  -0.004  -1.481  -3.606  0.023   69.5           -20.0          3.3            1.0
H14   0.048   -4.654  0.162   0.017   -4.676  0.173   -17.2          18.4           -17.2          0.0
H15   1.319   -2.775  0.862   1.338   -2.765  0.864   47.3           27.0           24.4           0.6
H16   -0.108  -0.809  1.726   -0.069  -0.853  1.744   29.1           48.2           106.5          0.5
H17   -1.369  -1.251  0.650   -1.356  -1.302  0.636   -68.4          -26.4          -3.4           0.3
H18   0.180   -0.749  -1.344  0.108   -0.714  -1.285  -18.7          18.2           93.7           3.8
H19   2.461   -1.021  -0.496  2.394   -1.053  -0.484  -24.9          41.6           20.8           0.3
H20   3.617   0.896   0.354   3.548   0.874   0.322   -181.0         34.7           -22.1          6.2
H21   2.015   2.892   0.100   1.949   2.933   0.015   -41.9          51.5           -101.4         6.7
H22   2.200   2.518   1.649   2.223   2.483   1.679   -50.3          -100.5         -44.3          0.5
H23   0.133   1.409   1.819   0.096   1.376   1.861   -37.3          -111.8         170.2          6.1
H24   -0.203  2.928   1.056   -0.245  2.875   1.004   61.0           -176.9         -63.6          5.1
H25   -0.057  1.709   -1.174  -0.046  1.656   -1.169  -17.6          -127.0         101.7          3.5
H26   -1.885  0.808   -2.394  -1.867  0.860   -2.504  207.4          179.4          -315.4         23.9
H27   -2.123  -0.717  -1.598  -2.144  -0.696  -1.651  -30.9          108.8          4.7            1.3
H28   -3.510  0.461   -1.869  -3.488  0.449   -1.887  129.7          -7.1           37.7           1.1

Sum of the work: 146.9 kJ/mol. Energy above the relaxed shape: 146.2 kJ/mol

## C=C[C@@H](OC(=O)CC(F)(F)F)OC(F)(F)F

atom  x (Å)   y (Å)   z (Å)   x0 (Å)  y0 (Å)  z0 (Å)  Fx (kJ/mol/Å)  Fy (kJ/mol/Å)  Fz (kJ/mol/Å)  work (kJ/mol)
C1    -1.469  2.189   1.809   -1.459  2.187   1.698   109.1          60.4           -510.4         28.8
C2    -0.724  2.105   0.570   -0.742  2.189   0.578   -268.1         174.4          203.6          10.6
C3    0.473   1.087   0.349   0.385   1.240   0.378   -442.5         428.4          58.7           53.1
O4    0.118   0.220   -0.646  0.051   0.288   -0.639  86.8           85.1           -207.7         -0.7
C5    -0.354  -0.914  -0.282  -0.372  -0.914  -0.194  -76.6          -453.3         338.5          15.6
O6    -0.497  -1.287  0.903   -0.525  -1.200  0.959   14.1           135.1          -247.1         -1.2
C7    -0.597  -1.895  -1.443  -0.601  -1.819  -1.379  -477.4         318.5          381.1          25.3
C8    -1.278  -3.194  -0.981  -1.244  -3.133  -1.018  -1.6           378.1          -116.4         13.7
F9    -2.535  -3.039  -0.447  -2.433  -2.965  -0.438  166.6          -47.8          -59.0          6.5
F10   -0.472  -3.794  -0.194  -0.486  -3.863  -0.204  46.8           -173.4         183.9          4.7
F11   -1.334  -3.829  -2.115  -1.443  -3.852  -2.132  -117.5         -217.7         -127.8         10.0
O12   1.475   1.910   0.020   1.494   1.961   -0.120  233.0          -18.3          -87.3          7.9
C13   2.750   1.416   0.271   2.703   1.450   0.191   -265.6         -85.3          -224.9         13.8
F14   3.499   2.159   -0.423  3.618   2.184   -0.405  234.4          170.7          -98.1          15.2
F15   3.013   1.438   1.504   2.929   1.469   1.506   83.5           16.2           280.2          -3.0
F16   2.907   0.159   -0.164  2.841   0.184   -0.206  -26.1          -31.7          7.8            0.3
H17   -2.384  2.839   1.891   -2.290  2.863   1.832   134.7          -60.7          -3.5           5.7
H18   -1.258  1.469   2.530   -1.233  1.502   2.503   16.3           -90.4          131.2          -3.1
H19   -1.012  2.941   -0.238  -0.954  2.856   -0.247  99.0           -221.8         150.0          11.6
H20   0.555   0.677   1.274   0.635   0.707   1.293   77.1           -194.5         227.1          2.3
H21   0.281   -2.020  -1.858  0.357   -2.021  -1.856  410.7          -126.8         -218.2         15.5
H22   -1.215  -1.287  -2.089  -1.231  -1.312  -2.104  -36.5          -45.1          -61.5          1.3

Sum of the work: 233.7 kJ/mol. Energy above the relaxed shape: 239.2 kJ/mol

## CC(=O)CCC(=O)OC(C)C

atom  x (Å)   y (Å)   z (Å)   x0 (Å)  y0 (Å)  z0 (Å)  Fx (kJ/mol/Å)  Fy (kJ/mol/Å)  Fz (kJ/mol/Å)  work (kJ/mol)
C1    2.322   0.579   3.140   2.336   0.585   3.132   190.8          81.6           -136.6         2.1
C2    1.967   0.399   1.686   1.968   0.394   1.686   -37.4          83.8           67.4           -0.2
O3    1.915   -0.694  1.193   1.912   -0.701  1.173   2.1            -56.7          -58.7          0.8
C4    1.631   1.676   0.905   1.659   1.651   0.898   74.2           -159.0         -91.6          3.3
C5    1.074   1.313   -0.478  1.057   1.335   -0.455  -139.5         82.9           130.5          3.6
C6    -0.308  0.670   -0.319  -0.279  0.656   -0.294  201.4          65.8           147.1          4.3
O7    -0.949  0.748   0.692   -0.965  0.735   0.697   -63.5          25.4           55.2           0.5
O8    -0.639  -0.016  -1.355  -0.621  -0.018  -1.397  99.0           -17.2          -216.1         5.4
C9    -1.822  -0.718  -1.326  -1.875  -0.745  -1.338  -326.4         -72.0          15.0           9.5
C10   -2.293  -0.944  -2.777  -2.299  -0.952  -2.772  19.8           -10.6          59.6           0.1
C11   -1.656  -2.023  -0.566  -1.661  -2.043  -0.589  71.8           -26.5          -76.7          1.0
H12   2.681   -0.322  3.557   2.668   -0.356  3.561   23.9           -90.7          35.2           1.5
H13   1.516   0.946   3.676   1.458   0.943   3.672   -167.9         62.0           96.5           4.6
H14   3.114   1.350   3.219   3.111   1.344   3.235   -31.1          -33.9          -1.7           0.1
H15   2.555   2.223   0.777   2.591   2.211   0.787   30.4           23.0           4.5            0.4
H16   0.969   2.281   1.474   0.987   2.272   1.491   -65.4          45.7           42.2           -0.4
H17   0.886   2.240   -0.994  0.897   2.250   -1.028  10.1           36.1           -49.5          1.1
H18   1.721   0.700   -1.051  1.707   0.689   -1.038  50.0           -54.0          -40.7          -0.3
H19   -2.594  -0.106  -0.792  -2.591  -0.120  -0.807  61.1           -37.1          -40.2          0.7
H20   -1.529  -1.515  -3.302  -1.553  -1.538  -3.306  -4.2           -0.8           -12.8          0.1
H21   -3.242  -1.498  -2.813  -3.247  -1.489  -2.801  35.0           13.5           17.8           0.1
H22   -2.443  0.005   -3.278  -2.425  0.001   -3.282  5.5            13.3           -9.0           0.0
H23   -0.925  -2.644  -1.113  -0.925  -2.657  -1.108  -17.0          16.4           28.9           0.0
H24   -1.282  -1.839  0.428   -1.311  -1.850  0.421   5.2            1.6            29.8           -0.2
H25   -2.576  -2.590  -0.520  -2.599  -2.595  -0.534  -27.9          7.5            3.8            0.3

Sum of the work: 38.3 kJ/mol. Energy above the relaxed shape: 37.1 kJ/mol